Reaction enthalpies from bond strengths, calculated (gas phase, 298.15 K, bond dissociation enthalpies in kJ/mol, machine-learned potential, ±3 kJ/mol)

CC(C)c1ccc(-c2ccccc2)s1 + bromine (BrBr) -> CC(C)Br + Brc1ccc(-c2ccccc2)s1: ΔH -10 kJ/mol
  broken: C-C in CC(C)c1ccc(-c2ccccc2)s1 445, Br-Br in bromine (BrBr) 192
  formed: C-Br in CC(C)Br 298, C-Br in Brc1ccc(-c2ccccc2)s1 349